## Electron affinities of radicals (computed, isolated molecules, 298.15 K, ±3 kJ/mol)

radical: anion; electron affinity (kJ/mol)
- [O]Nc1cncc(C(=O)Nc2ccccc2)c1: O=C(Nc1ccccc1)c1cncc(N[O-])c1; 170
- O=C(Nc1ccccc1)c1cncc([N]O)c1: O=C(Nc1ccccc1)c1cncc([N-]O)c1; 199
- [O]C(C=Cc1nnnn1C(=O)Nc1ccccc1)c1ccccc1: O=C(Nc1ccccc1)n1nnnc1C=CC([O-])c1ccccc1; 278
- O=C([N]c1ccccc1)c1cncc(NO)c1: O=C([N-]c1ccccc1)c1cncc(NO)c1; 295
- O=C([N]c1ccccc1)n1nnnc1C=CC(O)c1ccccc1: O=C([N-]c1ccccc1)n1nnnc1C=CC(O)c1ccccc1; 362